Calculated isomers of C12H22OS2 (isolated molecules, 298.15 K, ±3 kJ/mol)

isomer,enthalpy above the lowest of these (kJ/mol)
CCO[C@H]1CCCC[C@@H]2SCCCS[C@H]12,21.1
CS[C@H]1C[C@H](C(C)(C)C)CC[C@H](C=O)S1,1.9
OCC[C@H]1CCSCC[C@@H]2CSCC[C@@H]12,0.0